## Bonds broken and formed, calculated (isolated molecules, 298.15 K, bond dissociation enthalpies in kJ/mol, from a machine-learned potential, ±2 kJ/mol)

CC#CC(O)CB(O)O + bromine, BrBr → CC#CBr + OB(O)CC(O)Br: ΔH 2.2 kJ/mol
  broken: C-C in CC#CC(O)CB(O)O 499.9, Br-Br in bromine, BrBr 192.5
  formed: C-Br in CC#CBr 399.8, C-Br in OB(O)CC(O)Br 290.4

O=C(O)c1cocc1O + ammonia, N → Nc1cocc1O + formic acid, O=CO: ΔH 82.0 kJ/mol
  broken: C-C in O=C(O)c1cocc1O 498.4, N-H in ammonia, N 448.6
  formed: C-N in Nc1cocc1O 453.4, C-H in formic acid, O=CO 411.6

2-propanol, CC(C)O + chlorine, ClCl → CC(O)Cl + chloromethane, CCl: ΔH -97.9 kJ/mol
  broken: C-C in 2-propanol, CC(C)O 363.0, Cl-Cl in chlorine, ClCl 242.0
  formed: C-Cl in CC(O)Cl 353.2, C-Cl in chloromethane, CCl 349.7